Enthalpies of isomers, calculated (gas phase, 298.15 K)

C9H7N7O (±0.03 eV)

| isomer | ΔH relative to the lowest isomer listed (eV) |
| --- | --- |
| O=C(Cc1n[nH]c2ccnnc12)c1c[nH]nn1 | 2.370 |
| O=C(Nc1ccc2nn[nH]c2n1)c1cnc[nH]1 | 0.000 |

C8H15ClS (±0.02 eV)

| isomer | ΔH relative to the lowest isomer listed (eV) |
| --- | --- |
| CC(C)(C)[C@@H]1CSC[C@H]1Cl | 0.078 |
| CS[C@H]1CC[C@H](CCl)CC1 | 0.005 |
| CC(C)[C@@H]1CCCS[C@@H]1Cl | 0.000 |

C13H18N2O4 (±0.013 eV)

| isomer | ΔH relative to the lowest isomer listed (eV) |
| --- | --- |
| COC(=O)[C@@H]1CC[C@H](Oc2ccncn2)[C@H](OC)C1 | 0.030 |
| COC(=O)[C@@H]1CC[C@@H](Oc2ccncn2)[C@@H](OC)C1 | 0.019 |
| COC(=O)[C@@H]1CC[C@H](Oc2ccncn2)[C@@H](OC)C1 | 0.011 |
| COC(=O)[C@@H]1CC[C@@H](Oc2ccncn2)[C@H](OC)C1 | 0.000 |

C14H18O (±0.011 eV)

| isomer | ΔH relative to the lowest isomer listed (eV) |
| --- | --- |
| CC(=O)[C@@H]1CCCC[C@@H]1c1ccccc1 | 0.101 |
| CC(=O)[C@@H]1CCCC[C@H]1c1ccccc1 | 0.000 |

C13H12OS (±0.011 eV)

| isomer | ΔH relative to the lowest isomer listed (eV) |
| --- | --- |
| CS/C=C\c1cccc(-c2ccco2)c1 | 0.003 |
| CS/C=C/c1cccc(-c2ccco2)c1 | 0.000 |

C9H10ClNO2 (±0.02 eV)

| isomer | ΔH relative to the lowest isomer listed (eV) |
| --- | --- |
| NC[C@@H](C(=O)O)c1ccc(Cl)cc1 | 0.259 |
| Nc1ccc([C@@H](Cl)CC(=O)O)cc1 | 0.000 |